Computed conformers (gas phase, atoms numbered as in the SMILES, hydrogens last, from a machine-learned potential, ±0.1 kcal/mol):

CC(C)c1ccnc(N(C)C)n1:

{"conformer": "1", "shape": "C1-C2-C4-C5 -122°; N7-C8-N9-C10 167°", "relative_energy_kcal_per_mol": 0.00}
{"conformer": "2", "shape": "C1-C2-C4-C5 67°; N7-C8-N9-C10 -167°", "relative_energy_kcal_per_mol": 0.81}

C#CCCc1ccc(Cl)cc1:

{"conformer": "1", "shape": "C2-C3-C4-C5 180°; C3-C4-C5-C6 88°", "relative_energy_kcal_per_mol": 0.00}
{"conformer": "2", "shape": "C2-C3-C4-C5 65°; C3-C4-C5-C6 84°", "relative_energy_kcal_per_mol": 0.07}
{"conformer": "3", "shape": "C2-C3-C4-C5 -180°; C3-C4-C5-C6 180°", "relative_energy_kcal_per_mol": 1.24}

CCc1cccc(S(=O)(=O)NCC(=O)OC)c1:

{"conformer": "1", "shape": "C1-C2-C3-C4 86°; C6-C7-S8-O9 18°; C7-S8-N11-C12 57°; S8-N11-C12-C13 -91°; N11-C12-C13-O14 -21°", "relative_energy_kcal_per_mol": 0.00}
{"conformer": "2", "shape": "C1-C2-C3-C4 -99°; C6-C7-S8-O9 155°; C7-S8-N11-C12 60°; S8-N11-C12-C13 -90°; N11-C12-C13-O14 -21°", "relative_energy_kcal_per_mol": 0.37}
{"conformer": "3", "shape": "C1-C2-C3-C4 85°; C6-C7-S8-O9 25°; C7-S8-N11-C12 65°; S8-N11-C12-C13 -85°; N11-C12-C13-O14 155°", "relative_energy_kcal_per_mol": 1.07}
{"conformer": "4", "shape": "C1-C2-C3-C4 -95°; C6-C7-S8-O9 150°; C7-S8-N11-C12 64°; S8-N11-C12-C13 -157°; N11-C12-C13-O14 13°", "relative_energy_kcal_per_mol": 1.46}
{"conformer": "5", "shape": "C1-C2-C3-C4 89°; C6-C7-S8-O9 -37°; C7-S8-N11-C12 85°; S8-N11-C12-C13 155°; N11-C12-C13-O14 -10°", "relative_energy_kcal_per_mol": 2.41}